# Computed effects of one substituent (isolated molecules, 298.15 K, ±0.5 kcal/mol)

## Bond dissociation enthalpy

| substituent | molecule | product | bond dissociation enthalpy (kcal/mol) |
| --- | --- | --- | --- |
| dihydroxyboryl | OB(O)N1CCCO1 | OB(O)N1CC[CH]O1 + [H] | 95.0 |
| phenoxy | c1ccc(ON2CCCO2)cc1 | [CH]1CCN(Oc2ccccc2)O1 + [H] | 96.3 |
| acetoxy | CC(=O)ON1CCCO1 | CC(=O)ON1CC[CH]O1 + [H] | 96.9 |
| trifluoromethoxy | FC(F)(F)ON1CCCO1 | FC(F)(F)ON1CC[CH]O1 + [H] | 97.0 |
| phenyl | c1ccc(N2CCCO2)cc1 | [CH]1CCN(c2ccccc2)O1 + [H] | 94.6 |

| substituent | molecule | product | bond dissociation enthalpy (kcal/mol) |
| --- | --- | --- | --- |
| dimethylamino | Cc1ccc2cccc(N(C)C)c2c1 | Cc1ccc2[c]ccc(N(C)C)c2c1 + [H] | 113.5 |
| carbamoyl | Cc1ccc2cccc(C(N)=O)c2c1 | Cc1ccc2[c]ccc(C(N)=O)c2c1 + [H] | 113.0 |
| cyclopropyl | Cc1ccc2cccc(C3CC3)c2c1 | Cc1ccc2[c]ccc(C3CC3)c2c1 + [H] | 113.1 |
| isopropyl | Cc1ccc2cccc(C(C)C)c2c1 | Cc1ccc2[c]ccc(C(C)C)c2c1 + [H] | 113.1 |
| amino | Cc1ccc2cccc(N)c2c1 | Cc1ccc2[c]ccc(N)c2c1 + [H] | 113.8 |

## Proton affinity

| substituent | molecule | product | proton affinity (kcal/mol) |
| --- | --- | --- | --- |
| cyano | N#CC(C=O)COC(F)(F)F | N#CC(C=[OH+])COC(F)(F)F | 173.6 |
| cyanomethyl | N#CCC(C=O)COC(F)(F)F | N#CCC(C=[OH+])COC(F)(F)F | 178.8 |
| cyclobutyl | O=CC(COC(F)(F)F)C1CCC1 | [OH+]=CC(COC(F)(F)F)C1CCC1 | 194.2 |
| 2-hydroxyethyl | O=CC(CCO)COC(F)(F)F | OCCC(C=[OH+])COC(F)(F)F | 205.3 |
| H | O=CCCOC(F)(F)F | [OH+]=CCCOC(F)(F)F | 186.8 |